## Conformers, computed (isolated molecules, atoms numbered as in the SMILES, hydrogens last, ±0.004 eV)

### C[S@@](=O)/C=C/C=C\C=C\c1cccs1

| conformer | shape | ΔE (eV) |
| --- | --- | --- |
| 1 | C1-S2-C4-C5 -118°; C4-C5-C6-C7 -179°; C6-C7-C8-C9 -179°; C8-C9-C10-C11 -178° | 0.000 |
| 2 | C1-S2-C4-C5 -119°; C4-C5-C6-C7 -180°; C6-C7-C8-C9 180°; C8-C9-C10-C11 4° | 0.036 |
| 3 | C1-S2-C4-C5 121°; C4-C5-C6-C7 178°; C6-C7-C8-C9 -179°; C8-C9-C10-C11 -177° | 0.071 |
| 4 | C1-S2-C4-C5 121°; C4-C5-C6-C7 179°; C6-C7-C8-C9 -180°; C8-C9-C10-C11 6° | 0.119 |
| 5 | C1-S2-C4-C5 -118°; C4-C5-C6-C7 38°; C6-C7-C8-C9 -174°; C8-C9-C10-C11 -180° | 0.128 |

### C[S@@](=O)\C=C/C=C/C=C/c1cccs1

| conformer | shape | ΔE (eV) |
| --- | --- | --- |
| 1 | C1-S2-C4-C5 -120°; C4-C5-C6-C7 178°; C6-C7-C8-C9 179°; C8-C9-C10-C11 178° | 0.000 |
| 2 | C1-S2-C4-C5 -124°; C4-C5-C6-C7 -179°; C6-C7-C8-C9 -179°; C8-C9-C10-C11 -177° | 0.000 |
| 3 | C1-S2-C4-C5 113°; C4-C5-C6-C7 -176°; C6-C7-C8-C9 -178°; C8-C9-C10-C11 -176° | 0.002 |
| 4 | C1-S2-C4-C5 -121°; C4-C5-C6-C7 179°; C6-C7-C8-C9 179°; C8-C9-C10-C11 -3° | 0.040 |
| 5 | C1-S2-C4-C5 115°; C4-C5-C6-C7 -177°; C6-C7-C8-C9 -179°; C8-C9-C10-C11 4° | 0.047 |

### CO[C@@H]1CCC[C@@H]1/N=N/C=C(/C=O)N1CCc2c(C)nnc(Br)c21

| conformer | shape | ΔE (eV) |
| --- | --- | --- |
| 1 | C1-O2-C3-C4 -167°; C6-C7-N8-N9 127°; N8-N9-C10-C11 177°; C10-C11-C12-O13 178°; C10-C11-N14-C15 -125° | 0.000 |
| 2 | C1-O2-C3-C4 -160°; C6-C7-N8-N9 132°; N8-N9-C10-C11 -172°; C10-C11-C12-O13 179°; C10-C11-N14-C15 -128° | 0.032 |
| 3 | C1-O2-C3-C4 -157°; C6-C7-N8-N9 102°; N8-N9-C10-C11 172°; C10-C11-C12-O13 -179°; C10-C11-N14-C15 128° | 0.061 |
| 4 | C1-O2-C3-C4 -68°; C6-C7-N8-N9 135°; N8-N9-C10-C11 -175°; C10-C11-C12-O13 -157°; C10-C11-N14-C15 42° | 0.093 |
| 5 | C1-O2-C3-C4 -69°; C6-C7-N8-N9 141°; N8-N9-C10-C11 -171°; C10-C11-C12-O13 -157°; C10-C11-N14-C15 42° | 0.093 |

### CO[C@@H]1CCC[C@H]1/N=N/C=C(\C=O)N1CCc2c(C)nnc(Br)c21

| conformer | shape | ΔE (eV) |
| --- | --- | --- |
| 1 | C1-O2-C3-C4 -170°; C6-C7-N8-N9 -127°; N8-N9-C10-C11 177°; C10-C11-C12-O13 -177°; C10-C11-N14-C15 -131° | 0.000 |
| 2 | C1-O2-C3-C4 -169°; C6-C7-N8-N9 -129°; N8-N9-C10-C11 180°; C10-C11-C12-O13 178°; C10-C11-N14-C15 131° | 0.011 |
| 3 | C1-O2-C3-C4 -76°; C6-C7-N8-N9 -115°; N8-N9-C10-C11 -179°; C10-C11-C12-O13 177°; C10-C11-N14-C15 130° | 0.035 |
| 4 | C1-O2-C3-C4 -77°; C6-C7-N8-N9 -114°; N8-N9-C10-C11 -179°; C10-C11-C12-O13 -178°; C10-C11-N14-C15 -131° | 0.036 |
| 5 | C1-O2-C3-C4 -173°; C6-C7-N8-N9 67°; N8-N9-C10-C11 -178°; C10-C11-C12-O13 178°; C10-C11-N14-C15 131° | 0.058 |

### C=C/C=C(\[SiH3])C(=O)c1ccc(C#N)cc1

| conformer | shape | ΔE (eV) |
| --- | --- | --- |
| 1 | C1-C2-C3-C4 178°; C3-C4-C6-O7 152°; C4-C6-C8-C9 147° | 0.000 |
| 2 | C1-C2-C3-C4 178°; C3-C4-C6-O7 -38°; C4-C6-C8-C9 156° | 0.074 |
| 3 | C1-C2-C3-C4 39°; C3-C4-C6-O7 145°; C4-C6-C8-C9 152° | 0.155 |

### OCCn1cccc1

| conformer | shape | ΔE (eV) |
| --- | --- | --- |
| 1 | H9-O1-C2-C3 -61°; O1-C2-C3-N4 62°; C2-C3-N4-C5 82° | 0.000 |
| 2 | H9-O1-C2-C3 180°; O1-C2-C3-N4 180°; C2-C3-N4-C5 86° | 0.086 |
| 3 | H9-O1-C2-C3 -168°; O1-C2-C3-N4 72°; C2-C3-N4-C5 97° | 0.089 |
| 4 | H9-O1-C2-C3 -72°; O1-C2-C3-N4 -179°; C2-C3-N4-C5 -87° | 0.102 |
| 5 | H9-O1-C2-C3 73°; O1-C2-C3-N4 68°; C2-C3-N4-C5 98° | 0.133 |